Bonds broken and formed (calculated, gas phase, 298.15 K, bond dissociation enthalpies in kcal/mol, from a machine-learned potential, ±0.5 kcal/mol):

COCC(C)N=[N+]=[N-] + water, O → CC(O)N=[N+]=[N-] + dimethyl ether, COC
Broken: C-C in COCC(C)N=[N+]=[N-] 78.3, O-H in water, O 118.6
Formed: C-O in CC(O)N=[N+]=[N-] 90.7, C-H in dimethyl ether, COC 96.1
ΔH = 196.9 - 186.8 = 10.1 kcal/mol

N#CCCCN=[N+]=[N-] + hydrogen chloride, Cl → N#CCCl + CCN=[N+]=[N-]
Broken: C-C in N#CCCCN=[N+]=[N-] 84.5, Cl-H in hydrogen chloride, Cl 103.0
Formed: C-Cl in N#CCCl 71.1, C-H in CCN=[N+]=[N-] 102.7
ΔH = 187.5 - 173.8 = 13.7 kcal/mol

[N-]=[N+]=NCCB(O)O + chloromethane, CCl → methyl azide, CN=[N+]=[N-] + OB(O)CCCl
Broken: N-C in [N-]=[N+]=NCCB(O)O 70.7, C-Cl in chloromethane, CCl 83.6
Formed: N-C in methyl azide, CN=[N+]=[N-] 71.0, C-Cl in OB(O)CCCl 84.7
ΔH = 154.3 - 155.7 = -1.4 kcal/mol

[N-]=[N+]=NCCC1CC1 + hydrogen chloride, Cl → [N-]=[N+]=NC(Cl)CC1CC1 + hydrogen, [H][H]
Broken: C-H in [N-]=[N+]=NCCC1CC1 91.7, Cl-H in hydrogen chloride, Cl 103.0
Formed: C-Cl in [N-]=[N+]=NC(Cl)CC1CC1 77.3, H-H in hydrogen, [H][H] 104.1
ΔH = 194.7 - 181.4 = 13.3 kcal/mol